Proton affinities (calculated, gas phase, 298.15 K, machine-learned potential, ±2 kJ/mol):

**CP(C)C1CCC2CCNCCCC21C(=O)c1nnno1**

ion formed	atom	proton affinity (kJ/mol)
C[PH+](C)C1CCC2CCNCCCC21C(=O)c1nnno1	P	990.5
CP(C)C1CCC2CC[NH2+]CCCC21C(=O)c1nnno1	N	946.6
CP(C)C1CCC2CCNCCCC21C(=O)c1n[nH+]no1	N	791.6

**CC(C)(C)C1C=C1B(O)O**

ion formed	atom	proton affinity (kJ/mol)
CC(C)(C)C1C=C1B(O)[OH2+]	O	775.3

**COCN(C=O)CC(F)F**

ion formed	atom	proton affinity (kJ/mol)
COCN(C=[OH+])CC(F)F	O	869.3

**NCCOCC1CC1**

ion formed	atom	proton affinity (kJ/mol)
[NH3+]CCOCC1CC1	N	940.0